Proton affinities (calculated, gas phase, 298.15 K, machine-learned potential, ±1.8 kJ/mol):

O=CC=CS:

ion formed,atom,proton affinity (kJ/mol)
[OH+]=CC=CS,O,847.6

CS(=O)(=O)c1ccnc(N)n1:

ion formed,atom,proton affinity (kJ/mol)
CS(=O)(=O)c1ccnc(N)[nH+]1,N,891.7
CS(=O)(=O)c1cc[nH+]c(N)n1,N,883.3
CS(=O)(=[OH+])c1ccnc(N)n1,O,832.5
CS(=O)(=O)c1ccnc([NH3+])n1,N,817.6

COCC(F)Br:

ion formed,atom,proton affinity (kJ/mol)
C[OH+]CC(F)Br,O,776.0